Bond dissociation enthalpies (calculated, gas phase, 298.15 K, ±0.03 eV):

NC(=O)C1CC(=O)N(O)C1:

bond  radicals formed                bond dissociation enthalpy (eV)
C-N   [NH2] + O=[C]C1CC(=O)N(O)C1    4.330
C-C   N[C]=O + O=C1C[CH]CN1O         3.693
N-O   NC(=O)C1C[N]C(=O)C1 + [OH]     2.984
N-H   [NH]C(=O)C1CC(=O)N(O)C1 + [H]  4.888
C-H   NC(=O)[C]1CC(=O)N(O)C1 + [H]   4.002
C-H   NC(=O)C1[CH]C(=O)N(O)C1 + [H]  4.102
O-H   NC(=O)C1CC(=O)N([O])C1 + [H]   3.470
C-H   NC(=O)C1[CH]N(O)C(=O)C1 + [H]  4.054

COc1ccc(NC(=S)NC2CCC2)cc1:

bond  radicals formed                      bond dissociation enthalpy (eV)
C-O   [CH3] + [O]c1ccc(NC(=S)NC2CCC2)cc1   2.704
C-O   C[O] + S=C(Nc1cc[c]cc1)NC1CCC1       4.433
C-N   COc1cc[c]cc1 + [NH]C(=S)NC1CCC1      4.168
C-N   COc1ccc([NH])cc1 + S=[C]NC1CCC1      3.288
C-N   COc1ccc(N[C]=S)cc1 + [NH]C1CCC1      3.935
C-N   COc1ccc(NC([NH])=S)cc1 + [CH]1CCC1   3.658
C-H   [CH2]Oc1ccc(NC(=S)NC2CCC2)cc1 + [H]  4.244
C-H   COc1[c]cc(NC(=S)NC2CCC2)cc1 + [H]    4.882
C-H   COc1c[c]c(NC(=S)NC2CCC2)cc1 + [H]    4.854
N-H   COc1ccc([N]C(=S)NC2CCC2)cc1 + [H]    3.858
N-H   COc1ccc(NC(=S)[N]C2CCC2)cc1 + [H]    4.248
C-H   COc1ccc(NC(=S)N[C]2CCC2)cc1 + [H]    4.135
C-H   COc1ccc(NC(=S)NC2[CH]CC2)cc1 + [H]   4.363
C-H   COc1ccc(NC(=S)NC2C[CH]C2)cc1 + [H]   4.358

C=CC(OC#N)c1ccc(N)cc1:

bond  radicals formed                 bond dissociation enthalpy (eV)
C-C   [CH]=C + N#CO[CH]c1ccc(N)cc1    3.918
C-O   C=C[CH]c1ccc(N)cc1 + N#C[O]     1.987
C-O   C=CC([O])c1ccc(N)cc1 + [C]#N    4.794
C-C   C=C[CH]OC#N + Nc1cc[c]cc1       3.969
C-N   C=CC(OC#N)c1cc[c]cc1 + [NH2]    4.576
C-H   [CH]=CC(OC#N)c1ccc(N)cc1 + [H]  4.862
C-H   C=[C]C(OC#N)c1ccc(N)cc1 + [H]   4.731
C-H   C=C[C](OC#N)c1ccc(N)cc1 + [H]   3.479
C-H   C=CC(OC#N)c1[c]cc(N)cc1 + [H]   4.908
C-H   C=CC(OC#N)c1c[c]c(N)cc1 + [H]   4.939
N-H   C=CC(OC#N)c1ccc([NH])cc1 + [H]  4.036

FC(F)(F)OC1CCCCC2CCOCCCC21:

bond  radicals formed                      bond dissociation enthalpy (eV)
C-F   [F] + F[C](F)OC1CCCCC2CCOCCCC21      5.520
C-O   F[C](F)F + [O]C1CCCCC2CCOCCCC12      4.579
C-O   [O]C(F)(F)F + [CH]1CCCCC2CCOCCCC12   4.240
C-H   FC(F)(F)O[C]1CCCCC2CCOCCCC12 + [H]   4.253
C-H   FC(F)(F)OC1[CH]CCCC2CCOCCCC21 + [H]  4.246
C-H   FC(F)(F)OC1C[CH]CCC2CCOCCCC21 + [H]  4.161
C-H   FC(F)(F)OC1CC[CH]CC2CCOCCCC21 + [H]  4.199
C-H   FC(F)(F)OC1CCC[CH]C2CCOCCCC21 + [H]  4.178
C-H   FC(F)(F)OC1CCCC[C]2CCOCCCC21 + [H]   4.010
C-H   FC(F)(F)OC1CCCCC2[CH]COCCCC21 + [H]  4.263
C-H   FC(F)(F)OC1CCCCC2C[CH]OCCCC21 + [H]  4.062
C-H   FC(F)(F)OC1CCCCC2CCO[CH]CCC21 + [H]  4.159
C-H   FC(F)(F)OC1CCCCC2CCOC[CH]CC21 + [H]  4.204
C-H   FC(F)(F)OC1CCCCC2CCOCC[CH]C21 + [H]  4.146
C-H   FC(F)(F)OC1CCCCC2CCOCCC[C]21 + [H]   3.959